# Car of single atoms of Br and K, K13Br13, computed

Start (Å):
Br -11.79 -0.05 0.02
K -8.26 0.00 -0.01
Br -4.74 0.01 0.09
K -1.43 0.06 -0.10
Br 2.07 0.02 0.10
K 5.55 0.04 0.06
Br 9.01 0.03 -0.01
K 11.81 0.68 0.08
Br 11.78 4.21 -0.11
K 8.93 4.81 -0.06
Br 5.71 5.13 -0.01
K 4.28 8.25 -0.03
Br 1.39 9.40 0.02
K -2.17 9.54 -0.01
Br -5.19 8.65 -0.03
K -6.53 5.63 0.06
Br -9.60 4.81 -0.06
K -11.73 3.37 -0.02
Br -3.71 -3.54 -0.02
K -10.35 -3.45 0.03
Br -8.69 -6.38 0.07
K -5.33 -6.36 0.00
Br 10.41 -3.63 0.00
K 3.69 -3.57 0.02
Br 5.36 -6.44 -0.02
K 8.74 -6.41 -0.10

Relaxed: K13Br13
Energy released: 9.4 eV, ±2%

Relaxed positions (Å):
Br (-9.22, 0.40, -1.54); K (-6.43, -0.52, -2.83); Br (-4.08, 0.11, -0.77); K (-1.54, 0.50, 1.03); Br (1.44, 0.96, 1.83); K (4.68, 1.26, 2.09); Br (7.78, 1.38, 1.60); K (10.32, 1.19, -0.41); Br (9.94, 4.10, -1.30); K (7.43, 4.27, 0.37); Br (4.36, 4.28, 1.08); K (1.39, 3.83, 0.65); Br (-1.79, 3.72, 0.43); K (-4.17, 5.15, 1.73); Br (-6.18, 4.84, -0.46); K (-3.98, 3.05, -1.96); Br (-6.01, 2.26, -4.17); K (-8.21, 3.27, -2.25); Br (-1.29, -2.61, 1.49); K (-9.37, -2.44, -0.54); Br (-6.67, -3.44, -1.47); K (-3.88, -2.97, -0.16); Br (10.32, -1.88, -0.22); K (1.76, -2.19, 2.04); Br (4.79, -1.91, 2.28); K (7.82, -1.78, 1.47)


# Tree of single atoms of C, H and S, C6H2S4

Start (Å):
C -0.04 -0.05 0.06
C 0.06 1.31 0.03
C -0.01 2.47 -0.02
C 0.03 3.51 0.00
C 0.02 4.72 0.01
C -0.03 5.94 0.01
S -2.58 2.67 -0.04
S -1.28 2.13 -0.08
S 1.35 2.14 0.13
S 2.59 2.50 0.09
H -1.66 4.78 0.01
H 1.81 4.72 -0.01

Relaxed: C6H2S4
Energy released: 6440 kJ/mol, ±2%


# Wheel of single atoms of Ca and F, Ca13F14

Start (Å):
F 6.02 -0.04 0.01
Ca 5.50 1.93 -0.13
F 4.41 3.70 -0.02
Ca 3.05 5.19 -0.02
F 0.99 5.73 -0.10
Ca -1.02 5.69 -0.03
F -3.01 5.17 0.11
Ca -4.44 3.80 -0.07
F -5.51 2.03 -0.04
Ca -5.87 -0.00 0.02
F -5.45 -2.03 -0.05
Ca -4.55 -3.81 -0.07
F -3.01 -5.15 -0.06
Ca -1.12 -5.61 -0.06
F 1.00 -5.74 0.03
Ca 3.01 -5.14 0.04
F 4.50 -3.74 0.01
Ca 5.47 -2.03 -0.09
F -3.98 0.02 -0.04
Ca -2.07 0.12 0.10
F 0.02 0.06 0.03
Ca 2.02 -0.11 0.01
F 3.99 -0.03 -0.03
Ca -0.10 -4.06 0.04
F 0.12 -1.85 0.04
Ca -0.00 1.97 -0.13
F -0.05 3.98 0.09

Relaxed: Ca13F14
Energy released: 19.1 eV, ±2%

Heated to 2200 K, 1.5 ps at each temperature: Ca12F14 and Ca